# Tautomeric equilibria (calculated, isolated molecules, 298.15 K, machine-learned potential, ±3 kJ/mol)

tautomer A: tautomer B | ΔH (A to B) (kJ/mol) | ΔG (A to B) (kJ/mol) | B at equilibrium (%)
CC(=O)C1CC(Cc2ccccc2)CC=C1O: CC(=O)C1CC(Cc2ccccc2)CCC1=O | -34.7 | -39.6 | >99
CC(=O)C1=C(O)CCC(Cc2ccccc2)C1: CC(=O)C1CC(Cc2ccccc2)CCC1=O | 16.8 | 11.7 | <1
C=C(O)C1CC(Cc2ccccc2)CC=C1O: CC(=O)C1CC(Cc2ccccc2)CCC1=O | -85.8 | -92.0 | >99
C=C(O)C1=C(O)CCC(Cc2ccccc2)C1: CC(=O)C1CC(Cc2ccccc2)CCC1=O | -60.3 | -64.9 | >99